Bond dissociation enthalpies, computed (gas phase, 298.15 K, machine-learned potential, ±0.6 kcal/mol)

**O=C(O)Cc1cccnc1-c1ccccc1**

bond: radicals formed; bond dissociation enthalpy (kcal/mol)
- C-C: O=[C]O + [CH2]c1cccnc1-c1ccccc1; 80.1
- C-H: O=C(O)[CH]c1cccnc1-c1ccccc1 + [H]; 84.8
- C-C: [CH2]C(=O)O + [c]1cccnc1-c1ccccc1; 95.5
- C-H: O=C(O)Cc1cc[c]nc1-c1ccccc1 + [H]; 107.1
- C-O: O=[C]Cc1cccnc1-c1ccccc1 + [OH]; 109.1
- O-H: [O]C(=O)Cc1cccnc1-c1ccccc1 + [H]; 109.3
- C-H: O=C(O)Cc1cccnc1-c1[c]cccc1 + [H]; 111.2
- C-H: O=C(O)Cc1[c]ccnc1-c1ccccc1 + [H]; 111.9
- C-C: O=C(O)Cc1[c]nccc1 + [c]1ccccc1; 112.3
- C-H: O=C(O)Cc1cccnc1-c1c[c]ccc1 + [H]; 112.6
- C-H: O=C(O)Cc1cccnc1-c1cc[c]cc1 + [H]; 112.8
- C-H: O=C(O)Cc1c[c]cnc1-c1ccccc1 + [H]; 113.5

**O=C(O)Cc1cccnc1B(O)O**

- C-C: O=[C]O + [CH2]c1cccnc1B(O)O; 80.9
- C-H: O=C(O)[CH]c1cccnc1B(O)O + [H]; 88.3
- C-C: [CH2]C(=O)O + OB(O)c1[c]cccn1; 99.3
- C-H: O=C(O)Cc1cc[c]nc1B(O)O + [H]; 107.8
- C-O: O=[C]Cc1cccnc1B(O)O + [OH]; 109.2
- O-H: [O]C(=O)Cc1cccnc1B(O)O + [H]; 109.4
- C-H: O=C(O)Cc1[c]ccnc1B(O)O + [H]; 111.9
- C-H: O=C(O)Cc1c[c]cnc1B(O)O + [H]; 113.2
- C-B: O=C(O)Cc1[c]nccc1 + O[B]O; 115.4
- O-H: [O]B(O)c1ncccc1CC(=O)O + [H]; 116.2
- B-O: O=C(O)Cc1cccnc1[B]O + [OH]; 153.4